# Conformers, calculated (isolated molecules, atoms numbered as in the SMILES, hydrogens last, from a machine-learned potential, ±0.1 kcal/mol)

## N#Cc1ccc([C@H](CN)Cc2ccccc2)cc1

| conformer | shape | energy above the lowest (kcal/mol) |
| --- | --- | --- |
| 1 | C5-C6-C7-C8 56°; C6-C7-C8-N9 60°; C7-C8-N9-H24 -66°; C6-C7-C10-C11 -61°; C7-C10-C11-C12 97° | 0.00 |
| 2 | C5-C6-C7-C8 38°; C6-C7-C8-N9 173°; C7-C8-N9-H24 -67°; C6-C7-C10-C11 64°; C7-C10-C11-C12 89° | 0.44 |
| 3 | C5-C6-C7-C8 -142°; C6-C7-C8-N9 173°; C7-C8-N9-H24 175°; C6-C7-C10-C11 65°; C7-C10-C11-C12 88° | 0.44 |
| 4 | C5-C6-C7-C8 -117°; C6-C7-C8-N9 59°; C7-C8-N9-H24 174°; C6-C7-C10-C11 -175°; C7-C10-C11-C12 -108° | 0.68 |
| 5 | C5-C6-C7-C8 57°; C6-C7-C8-N9 172°; C7-C8-N9-H24 -162°; C6-C7-C10-C11 -61°; C7-C10-C11-C12 -80° | 0.88 |

## CC(C)CC(=O)SCc1ccc(C#N)cc1

| conformer | shape | energy above the lowest (kcal/mol) |
| --- | --- | --- |
| 1 | C1-C2-C4-C5 -55°; C2-C4-C5-O6 101°; C4-C5-S7-C8 171°; C5-S7-C8-C9 -81°; S7-C8-C9-C10 -77° | 0.00 |
| 2 | C1-C2-C4-C5 178°; C2-C4-C5-O6 -101°; C4-C5-S7-C8 -171°; C5-S7-C8-C9 83°; S7-C8-C9-C10 80° | 0.01 |
| 3 | C1-C2-C4-C5 172°; C2-C4-C5-O6 -48°; C4-C5-S7-C8 177°; C5-S7-C8-C9 -88°; S7-C8-C9-C10 94° | 0.01 |
| 4 | C1-C2-C4-C5 -179°; C2-C4-C5-O6 100°; C4-C5-S7-C8 168°; C5-S7-C8-C9 -79°; S7-C8-C9-C10 -74° | 0.02 |
| 5 | C1-C2-C4-C5 -173°; C2-C4-C5-O6 49°; C4-C5-S7-C8 -176°; C5-S7-C8-C9 85°; S7-C8-C9-C10 -98° | 0.02 |